**Calculated bonds broken and formed (gas phase, 298.15 K, bond dissociation enthalpies in kJ/mol, from a machine-learned potential, ±2 kJ/mol)**

COC(=O)C1CC2CCCC1C2 + chlorine (ClCl) -> COC(=O)Cl + ClC1CC2CCCC1C2
Broken: C-C in COC(=O)C1CC2CCCC1C2 386, Cl-Cl in chlorine (ClCl) 242
Formed: C-Cl in COC(=O)Cl 360, C-Cl in ClC1CC2CCCC1C2 352
ΔH = 628 - 712 = -84 kJ/mol